Geometry (calculated, gas phase, Å, at the energy minimum)

34
C10H12F3N3O3S3
S -1.445 -0.166 1.997
F 0.124 3.281 1.565
H -1.345 1.865 0.154
C -0.584 1.187 -0.231
S 1.265 -1.675 3.314
C 0.950 0.017 3.161
H -0.300 1.576 2.876
F 2.126 3.142 0.773
C 0.282 -0.517 -3.811
S -0.714 1.248 -2.031
H 1.006 0.218 -4.145
O -2.565 0.713 2.011
H -0.552 -2.419 -1.737
H -0.906 -2.169 -4.398
C 2.896 -1.204 3.621
H 3.673 -1.929 3.802
N 1.980 0.789 3.336
C -1.076 -1.468 -1.856
C 0.864 2.907 0.501
C -0.080 -0.430 -2.360
C -0.794 -0.224 0.325
H -1.859 -1.614 -2.600
H -2.037 -1.952 0.020
N 3.116 0.072 3.613
O 0.719 1.596 0.239
H -2.639 -0.478 -0.723
H 0.147 -1.407 -5.704
F 0.481 3.688 -0.507
C -0.189 -1.411 -4.678
N -0.306 0.564 2.929
O -1.527 -1.516 2.448
H 0.852 -0.499 -1.791
H 0.177 -0.717 0.418
C -1.740 -1.064 -0.533
SMILES: C=C[C@@H]1CC[C@H](S(=O)(=O)Nc2nncs2)[C@@H](OC(F)(F)F)S1